Relaxed molecules: computed positions (Å); atoms in the order of the SMILES, hydrogens last

# C#CCCC(=N)Oc1ccccc1

24
C#CCCC(=N)Oc1ccccc1
C 0.528 -2.453 2.757
C 0.262 -1.288 2.911
C -0.100 0.121 3.053
C -1.363 0.471 2.256
C -1.193 0.199 0.788
N -1.865 -0.562 0.037
O -0.142 0.919 0.310
C 0.270 0.658 -0.994
C 0.960 -0.511 -1.273
C 1.435 -0.718 -2.561
C 1.224 0.238 -3.550
C 0.533 1.406 -3.249
C 0.050 1.622 -1.962
H 0.773 -3.479 2.632
H 0.726 0.740 2.707
H -0.264 0.350 4.105
H -2.212 -0.102 2.623
H -1.579 1.531 2.391
H -2.594 -1.020 0.573
H 1.107 -1.242 -0.491
H 1.972 -1.627 -2.793
H 1.596 0.073 -4.552
H 0.368 2.152 -4.014
H -0.490 2.521 -1.705

# C=C(C)[SiH2]OCC(C)C

25
C=C(C)[SiH2]OCC(C)C
C -0.980 1.302 -2.977
C -0.158 1.517 -1.941
C 1.327 1.305 -2.058
Si -0.865 2.067 -0.311
O -0.447 1.026 0.883
C -0.804 -0.348 0.823
C -0.011 -1.134 1.850
C -0.481 -2.581 1.859
C 1.482 -1.040 1.571
H -2.050 1.443 -2.892
H -0.605 0.982 -3.944
H 1.673 0.572 -1.326
H 1.870 2.230 -1.854
H 1.603 0.956 -3.053
H -0.308 3.366 0.107
H -2.335 2.153 -0.466
H -0.601 -0.749 -0.178
H -1.877 -0.454 1.014
H -0.217 -0.684 2.825
H -1.543 -2.658 2.096
H -0.320 -3.045 0.884
H 0.070 -3.162 2.596
H 1.809 -0.002 1.541
H 1.717 -1.503 0.610
H 2.052 -1.560 2.340

# COC[C@@H](O)[C@@H](O)SC

21
COC[C@@H](O)[C@@H](O)SC
C -1.929 -2.263 0.070
O -1.046 -1.266 0.539
C -1.538 0.036 0.277
C -0.554 1.060 0.810
O -0.512 1.048 2.221
C 0.865 0.879 0.265
O 1.478 -0.269 0.806
S 0.840 0.891 -1.549
C 2.618 0.998 -1.813
H -2.907 -2.166 0.549
H -2.055 -2.192 -1.013
H -1.499 -3.226 0.323
H -1.680 0.171 -0.801
H -2.500 0.177 0.779
H -0.913 2.047 0.515
H 0.062 0.316 2.471
H 1.473 1.720 0.594
H 0.887 -1.006 0.600
H 3.006 1.943 -1.441
H 3.115 0.167 -1.320
H 2.787 0.938 -2.885

# N#C[C@@H](Cc1cccs1)B(O)O

20
N#C[C@@H](Cc1cccs1)B(O)O
N 2.629 2.356 2.293
C 1.896 1.572 1.864
C 0.953 0.628 1.265
C 0.250 1.310 0.068
C -0.870 0.499 -0.505
C -0.999 0.019 -1.782
C -2.197 -0.722 -1.985
C -2.957 -0.793 -0.855
S -2.227 0.038 0.452
B 1.657 -0.777 0.954
O 2.696 -1.135 1.745
O 1.239 -1.623 -0.020
H 0.198 0.419 2.031
H 0.977 1.495 -0.723
H -0.122 2.283 0.390
H -0.262 0.205 -2.550
H -2.477 -1.178 -2.921
H -3.904 -1.288 -0.718
H 3.035 -2.005 1.521
H 0.483 -1.304 -0.524